# Reaction energies, calculated (gas phase, 298.15 K, ±0.03 eV)

reaction: type, reaction enthalpy (eV)
CCC=CCC=O + methane (C) → C=CCC=O + propane (CCC): exchange of groups with methane, 0.226
CCC=CCC=O + water (O) → CCC(O)CCC=O: addition of water to the C=C bond, -0.511
CN(C)C=CCC=O + chlorine (ClCl) → CN(C=CCC=O)CCl + hydrogen chloride (Cl): chlorination of a saturated carbon, -1.431
CN(C)C=CCC=O + methanol (CO) → COC(O)CC=CN(C)C: addition of methanol to the carbonyl group, -0.590
COC=CC(N)C=O + hydrogen peroxide (OO) → COC=CC(N)C(=O)O + water (O): oxidation of the C(=O)-H group with hydrogen peroxide, -3.787
COC=CC(N)C=O + methane (C) → methyl vinyl ether (C=COC) + CC(N)C=O: exchange of groups with methane, 0.140
COC=CCC=O + water (O) → COC(O)CCC=O: addition of water to the C=C bond, -0.770
COC=CCC=O + hydrogen bromide (Br) → COC(Br)CCC=O: addition of hydrogen bromide to the C=C bond, -0.838
CP(C)C(C=O)C=CN + chlorine (ClCl) → CP(C)C(Cl)(C=O)C=CN + hydrogen chloride (Cl): chlorination of a saturated carbon, -1.197
CP(C)C(C=O)C=CN + hydrogen chloride (Cl) → CP(C)C(C=O)CC(N)Cl: addition of hydrogen chloride to the C=C bond, -0.556
CP(C)C=CCC=O + water (O) → CP(C)C=CCC(O)O: hydration of the carbonyl group, -0.393
CP(C)C=CCC=O + methane (C) → formaldehyde (C=O) + CCC=CP(C)C: exchange of groups with methane, 0.413
CS(=O)C=CCC=O + hydrogen peroxide (OO) → CS(=O)C=CCC(=O)O + water (O): oxidation of the C(=O)-H group with hydrogen peroxide, -3.892
CS(=O)C=CCC=O + 1,3-butadiene (C=CC=C) → CS(=O)C1CC=CCC1CC=O: Diels-Alder reaction with 1,3-butadiene, -1.804
CSC(C=O)C=CC#N + hydrogen chloride (Cl) → CSC(C=O)C(Cl)CC#N: addition of hydrogen chloride to the C=C bond, -0.514
CSC(C=O)C=CC#N + hydrogen peroxide (OO) → CS(=O)C(C=O)C=CC#N + water (O): oxidation of the sulfur atom with hydrogen peroxide, -2.163
N#CC=CC(S)C=O + methanol (CO) → COC(O)C(S)C=CC#N: addition of methanol to the carbonyl group, -0.645
N#CC=CC(S)C=O + water (O) → NC(=O)C=CC(S)C=O: addition of water to the C≡N bond, -0.746
NC(=O)C=CCC=O + methane (C) → CC=CC(N)=O + acetaldehyde (CC=O): exchange of groups with methane, 0.045
NC(=O)C=CCC=O + hydrogen chloride (Cl) → NC(=O)CC(Cl)CC=O: addition of hydrogen chloride to the C=C bond, -0.652
NC=CC(C=O)C(=O)O + hydroxylamine (NO) → NC=CC(C=NO)C(=O)O + water (O): oxime formation, -0.536
NC=CC(C=O)C(=O)O + methylamine (CN) → CN=CC(C=CN)C(=O)O + water (O): imine formation with methylamine, -0.357
NC=CC(C=O)C1CC1 + hydrogen ([H][H]) → CCCC(C=O)C=CN: opening of the three-membered ring with hydrogen, -1.624
NC=CC(C=O)C1CC1 + hydrogen ([H][H]) → NC=CC(CO)C1CC1: hydrogenation of the C=O bond, -0.677